**Conformers (calculated, isolated molecules, atoms numbered as in the SMILES, hydrogens last, machine-learned potential, ±0.004 eV)**

O/N=C\N1C[C@@](S)(OC(F)(F)F)CCCN1

conformer  shape                                                                                                                           relative energy (eV)
1          H17-O1-N2-C3 -178°; N2-C3-N4-C5 174°; C5-C6-S7-H21 45°; C5-C6-O8-C9 173°; C6-O8-C9-F10 164°                                     0.000
2          H17-O1-N2-C3 179°; N2-C3-N4-C5 168°; C5-C6-S7-H21 -179°; C5-C6-O8-C9 -38°; C6-O8-C9-F10 -44°; hydrogen bond N16-H···O1 2.12 Å   0.060
3          H17-O1-N2-C3 178°; N2-C3-N4-C5 178°; C5-C6-S7-H21 56°; C5-C6-O8-C9 164°; C6-O8-C9-F10 46°; hydrogen bond N16-H···O1 2.10 Å      0.061
4          H17-O1-N2-C3 178°; N2-C3-N4-C5 -180°; C5-C6-S7-H21 -170°; C5-C6-O8-C9 165°; C6-O8-C9-F10 161°; hydrogen bond N16-H···O1 2.09 Å  0.071
5          H17-O1-N2-C3 -176°; N2-C3-N4-C5 -45°; C5-C6-S7-H21 179°; C5-C6-O8-C9 -77°; C6-O8-C9-F10 -85°                                    0.089

O/N=C/N1C[C@@H]2CCCS[C@@H]2[C@@H]1NC[C@@H]1CCC[C@@]1(F)Cl

conformer  shape                                                                                                                                           relative energy (eV)
1          H22-O1-N2-C3 178°; N2-C3-N4-C5 -160°; C11-C12-N13-C14 178°; C12-N13-C14-C15 -180°; N13-C14-C15-C16 52°; C5 on C6 equatorial; C12 on C11 axial   0.000
2          H22-O1-N2-C3 -173°; N2-C3-N4-C5 -152°; C11-C12-N13-C14 170°; C12-N13-C14-C15 84°; N13-C14-C15-C16 -163°; C5 on C6 axial; C12 on C11 equatorial  0.025
3          H22-O1-N2-C3 -177°; N2-C3-N4-C5 16°; C11-C12-N13-C14 77°; C12-N13-C14-C15 -175°; N13-C14-C15-C16 48°; C5 on C6 axial; C12 on C11 equatorial     0.035
4          H22-O1-N2-C3 -177°; N2-C3-N4-C5 16°; C11-C12-N13-C14 78°; C12-N13-C14-C15 -174°; N13-C14-C15-C16 -65°; C5 on C6 axial; C12 on C11 equatorial    0.051
5          H22-O1-N2-C3 -177°; N2-C3-N4-C5 21°; C11-C12-N13-C14 171°; C12-N13-C14-C15 -166°; N13-C14-C15-C16 -167°; C5 on C6 axial; C12 on C11 equatorial  0.124

O/N=C/N1C[C@@H]2CCCS[C@@H]2[C@@H]1NC[C@H]1CCC[C@@]1(F)Cl

conformer  shape                                                                                                                                          relative energy (eV)
1          H22-O1-N2-C3 -178°; N2-C3-N4-C5 14°; C11-C12-N13-C14 179°; C12-N13-C14-C15 171°; N13-C14-C15-C16 -54°; C5 on C6 equatorial; C12 on C11 axial   0.000
2          H22-O1-N2-C3 175°; N2-C3-N4-C5 -162°; C11-C12-N13-C14 74°; C12-N13-C14-C15 175°; N13-C14-C15-C16 174°; C5 on C6 axial; C12 on C11 equatorial   0.039
3          H22-O1-N2-C3 -179°; N2-C3-N4-C5 12°; C11-C12-N13-C14 60°; C12-N13-C14-C15 73°; N13-C14-C15-C16 138°; C5 on C6 axial; C12 on C11 equatorial     0.080
4          H22-O1-N2-C3 -178°; N2-C3-N4-C5 12°; C11-C12-N13-C14 150°; C12-N13-C14-C15 -143°; N13-C14-C15-C16 -56°; C5 on C6 axial; C12 on C11 equatorial  0.087
5          H22-O1-N2-C3 175°; N2-C3-N4-C5 -149°; C11-C12-N13-C14 171°; C12-N13-C14-C15 -174°; N13-C14-C15-C16 65°; C5 on C6 axial; C12 on C11 equatorial  0.116